Conformers, calculated (isolated molecules, atoms numbered as in the SMILES, hydrogens last, machine-learned potential, ±0.1 kcal/mol)

**CO/C(C[SiH3])=N\CCCO**

{"conformer": "1", "shape": "C1-O2-C3-C4 5°; O2-C3-C4-Si5 -176°; C3-N6-C7-C8 -90°; N6-C7-C8-C9 -63°; C7-C8-C9-O10 68°; hydrogen bond O10-H···N6 2.07 Å", "delta_e_kcal_per_mol": 0.00}
{"conformer": "2", "shape": "C1-O2-C3-C4 6°; O2-C3-C4-Si5 177°; C3-N6-C7-C8 -90°; N6-C7-C8-C9 -42°; C7-C8-C9-O10 -47°", "delta_e_kcal_per_mol": 1.12}
{"conformer": "3", "shape": "C1-O2-C3-C4 2°; O2-C3-C4-Si5 179°; C3-N6-C7-C8 158°; N6-C7-C8-C9 42°; C7-C8-C9-O10 47°", "delta_e_kcal_per_mol": 1.33}
{"conformer": "4", "shape": "C1-O2-C3-C4 5°; O2-C3-C4-Si5 -180°; C3-N6-C7-C8 176°; N6-C7-C8-C9 178°; C7-C8-C9-O10 62°", "delta_e_kcal_per_mol": 2.68}
{"conformer": "5", "shape": "C1-O2-C3-C4 -1°; O2-C3-C4-Si5 -179°; C3-N6-C7-C8 -179°; N6-C7-C8-C9 -177°; C7-C8-C9-O10 -66°", "delta_e_kcal_per_mol": 3.00}

**CO/C(C[SiH3])=N/CCCl**

{"conformer": "1", "shape": "C1-O2-C3-C4 178°; O2-C3-C4-Si5 -92°; C3-N6-C7-C8 111°; N6-C7-C8-Cl9 -70°", "delta_e_kcal_per_mol": 0.00}
{"conformer": "2", "shape": "C1-O2-C3-C4 -178°; O2-C3-C4-Si5 85°; C3-N6-C7-C8 179°; N6-C7-C8-Cl9 179°", "delta_e_kcal_per_mol": 0.31}
{"conformer": "3", "shape": "C1-O2-C3-C4 177°; O2-C3-C4-Si5 -92°; C3-N6-C7-C8 -131°; N6-C7-C8-Cl9 -178°", "delta_e_kcal_per_mol": 0.54}
{"conformer": "4", "shape": "C1-O2-C3-C4 -176°; O2-C3-C4-Si5 87°; C3-N6-C7-C8 142°; N6-C7-C8-Cl9 -68°", "delta_e_kcal_per_mol": 0.65}